**Conformers of N#Cc1ccc(CC[C@@H](Cl)B(O)O)cc1, computed (gas phase, atoms numbered as in the SMILES, hydrogens last, machine-learned potential, ±0.4 kJ/mol)**

conformer  shape                                                                                             relative energy (kJ/mol)
1          C5-C6-C7-C8 75°; C6-C7-C8-C9 59°; C7-C8-C9-Cl10 61°; C8-C9-B11-O12 -126°; C9-B11-O12-H23 0°       0.00
2          C5-C6-C7-C8 109°; C6-C7-C8-C9 -57°; C7-C8-C9-Cl10 -55°; C8-C9-B11-O12 -133°; C9-B11-O12-H23 5°    1.19
3          C5-C6-C7-C8 98°; C6-C7-C8-C9 -63°; C7-C8-C9-Cl10 -60°; C8-C9-B11-O12 44°; C9-B11-O12-H23 -11°     16.06
4          C5-C6-C7-C8 -101°; C6-C7-C8-C9 65°; C7-C8-C9-Cl10 168°; C8-C9-B11-O12 -37°; C9-B11-O12-H23 -177°  23.79